**Calculated reaction thermochemistry (isolated molecules, 298.15 K, from a machine-learned potential, ±0.8 kcal/mol)**

reaction,type,reaction enthalpy (kcal/mol),ΔG (kcal/mol)
COC(=O)C1CC(C#N)OC1=O + C (methane) = CC1CC(C#N)OC1=O + COC=O (methyl formate),exchange of groups with methane,5.6,3.6
COC(=O)C1CC(C(=O)OC)C(=O)O1 + C (methane) = COC(=O)C1CC(C)C(=O)O1 + COC=O (methyl formate),exchange of groups with methane,6.3,4.2
COC(=O)C1CC(C(C)(C)C)OC1=O + ClCl (chlorine) = COC(=O)C1CC(Cl)(C(C)(C)C)OC1=O + Cl (hydrogen chloride),chlorination of a saturated carbon,-31.7,-30.8
COC(=O)C1CC(C(C)=O)C(=O)O1 + CO (methanol) = COC(=O)C1CC(C(C)(O)OC)C(=O)O1,addition of methanol to the carbonyl group,-11.6,1.8